Calculated bond lengths and angles of Clc1ccc2nc(C3CC3)[nH]c2c1 (gas phase, atoms numbered as in the SMILES, hydrogens last):

bond	length (Å)
Cl1-C2	1.735
C2:C3	1.401
C3:C4	1.386
C4:C5	1.394
C5:N6	1.386
N6:C7	1.308
C7-C8	1.467
C8-C9	1.510
C9-C10	1.492
C7:N11	1.373
N11:C12	1.378
C12:C13	1.390
C13:C2	1.385
C12:C5	1.405
C10-C8	1.510

angle	value (degrees)
Cl1-C2-C3	118.6
Cl1-C2-C13	118.6
C3-C2-C13	122.8
C2-C3-C4	120.5
C3-C4-C5	118.3
C4-C5-N6	129.9
C4-C5-C12	119.7
N6-C5-C12	110.4
C5-N6-C7	105.0
N6-C7-C8	125.5
N6-C7-N11	112.9
C8-C7-N11	121.6
C7-C8-C9	118.0
C7-C8-C10	118.1